Enthalpies of isomers, calculated (isolated molecules, 298.15 K):

C13H14O2 (±3 kJ/mol)

isomer,enthalpy above the lowest of these (kJ/mol)
O=C(/C=C/[C@H](O)C1CC1)c1ccccc1,0
COc1ccc(/C=C/C=C/C=C/O)cc1,20

C7H9FO3 (±0.9 kJ/mol)

isomer,enthalpy above the lowest of these (kJ/mol)
O=C[C@H](/C=C/CF)CC(=O)O,0
O=C[C@H](/C=C\CF)CC(=O)O,4